**Reaction energies (computed, isolated molecules, 298.15 K, ±2 to 4 kJ/mol)**

reaction: type | heat of reaction (kJ/mol) | ΔG (kJ/mol) | log10 K
CC(C)C1CCCC(C(=O)O)N1 + CO -> COC(=O)C1CCCC(C(C)C)N1 + O: reverse of the hydrolysis of the C(=O)-O bond | -19.4 | -15.5 | 2.7
O=[N+]([O-])c1ccc2ccccc2c1-c1ccc(F)cc1 + O -> Fc1ccc(-c2cccc3ccccc23)cc1 + O[N+](=O)[O-]: reverse of the nitration of the aromatic ring with nitric acid | 109.4 | 104.0 | -18.2
CC1CSC(F)S1 + O=CO -> O=C(O)C1CSC(F)S1 + C: reverse of the exchange of groups with methane | -22.7 | -15.2 | 2.7
CC(N)=O + CC[SiH3] -> NC(=O)CC[SiH3] + C: reverse of the exchange of groups with methane | -13.8 | 1.1 | -0.2
NS(=O)(=O)C1CCCNC1CC(Cl)c1ccco1 + Cl -> NS(=O)(=O)C1CCCNC1CCc1ccco1 + ClCl: reverse of the chlorination of a saturated carbon | 124.4 | 121.9 | -21.4
COCNCC1CC1 + O=CO -> COCN(C=O)CC1CC1 + O: reverse of the hydrolysis of the C(=O)-N bond | -35.3 | -27.9 | 4.9
NC(Cl)C1COO1 + Cl -> NCC1COO1 + ClCl: reverse of the chlorination of a saturated carbon | 140.8 | 138.5 | -24.3
CN(C)CC(N)(C#N)c1ccc([N+](=O)[O-])cc1 + O -> CN(C)CC(N)(C#N)c1ccccc1 + O[N+](=O)[O-]: reverse of the nitration of the aromatic ring with nitric acid | 125.6 | 119.3 | -20.9